Calculated bond strengths (isolated molecules, 298.15 K, some bonds left out, machine-learned potential, ±0.5 kcal/mol)

ClCCCCc1ccccc1

| bond | radicals formed | bond dissociation enthalpy (kcal/mol) |
| --- | --- | --- |
| C-Cl | chlorine atom ([Cl]) + [CH2]CCCc1ccccc1 | 85.1 |
| C-C | [CH2]Cl + [CH2]CCc1ccccc1 | 88.9 |
| C-C | [CH2]CCl + [CH2]Cc1ccccc1 | 89.8 |
| C-C | [CH2]CCCl + benzyl radical ([CH2]c1ccccc1) | 77.8 |
| C-C | [CH2]CCCCl + phenyl radical ([c]1ccccc1) | 102.8 |
| C-H | Cl[CH]CCCc1ccccc1 + hydrogen atom ([H]) | 97.2 |
| C-H | ClC[CH]CCc1ccccc1 + hydrogen atom ([H]) | 98.5 |
| C-H | ClCC[CH]Cc1ccccc1 + hydrogen atom ([H]) | 99.3 |
| C-H | ClCCC[CH]c1ccccc1 + hydrogen atom ([H]) | 87.4 |
| C-H | ClCCCCc1[c]cccc1 + hydrogen atom ([H]) | 112.2 |
| C-H | ClCCCCc1c[c]ccc1 + hydrogen atom ([H]) | 112.5 |
| C-H | ClCCCCc1cc[c]cc1 + hydrogen atom ([H]) | 112.9 |

OOCC=C[SiH3]

| bond | radicals formed | bond dissociation enthalpy (kcal/mol) |
| --- | --- | --- |
| O-O | hydroxyl radical ([OH]) + [O]CC=C[SiH3] | 43.7 |
| C-O | [O]O + [CH2]C=C[SiH3] | 54.0 |
| C-Si | [CH]=CCOO + [SiH3] | 97.3 |
| O-H | [O]OCC=C[SiH3] + hydrogen atom ([H]) | 85.9 |
| C-H | OOC[C]=C[SiH3] + hydrogen atom ([H]) | 106.0 |
| C-H | OOCC=[C][SiH3] + hydrogen atom ([H]) | 103.4 |
| Si-H | OOCC=C[SiH2] + hydrogen atom ([H]) | 91.0 |

CC(=O)OC(C)CBr

| bond | radicals formed | bond dissociation enthalpy (kcal/mol) |
| --- | --- | --- |
| C-C | methyl radical ([CH3]) + CC(CBr)O[C]=O | 94.5 |
| C-O | acetyl radical (C[C]=O) + CC([O])CBr | 100.6 |
| C-O | CC([O])=O + C[CH]CBr | 85.9 |
| C-C | CC(=O)O[CH]CBr + methyl radical ([CH3]) | 86.6 |
| C-C | C[CH]OC(C)=O + [CH2]Br | 88.5 |
| C-Br | [CH2]C(C)OC(C)=O + bromine atom ([Br]) | 71.3 |
| C-H | [CH2]C(=O)OC(C)CBr + hydrogen atom ([H]) | 98.6 |
| C-H | C[C](CBr)OC(C)=O + hydrogen atom ([H]) | 95.0 |
| C-H | [CH2]C(CBr)OC(C)=O + hydrogen atom ([H]) | 103.3 |
| C-H | CC(=O)OC(C)[CH]Br + hydrogen atom ([H]) | 99.2 |

NCC=CO

| bond | radicals formed | bond dissociation enthalpy (kcal/mol) |
| --- | --- | --- |
| C-N | amino radical ([NH2]) + [CH2]C=CO | 73.7 |
| C-C | [CH2]N + [CH]=CO | 99.0 |
| C-O | [CH]=CCN + hydroxyl radical ([OH]) | 113.6 |
| N-H | [NH]CC=CO + hydrogen atom ([H]) | 100.1 |
| C-H | N[CH]C=CO + hydrogen atom ([H]) | 82.0 |
| C-H | NC[C]=CO + hydrogen atom ([H]) | 113.7 |
| C-H | NCC=[C]O + hydrogen atom ([H]) | 110.0 |
| O-H | NCC=C[O] + hydrogen atom ([H]) | 87.1 |

NCC1CC1N

| bond | radicals formed | bond dissociation enthalpy (kcal/mol) |
| --- | --- | --- |
| C-N | amino radical ([NH2]) + [CH2]C1CC1N | 82.6 |
| C-C | [CH2]N + NC1[CH]C1 | 91.9 |
| C-N | NCC1[CH]C1 + amino radical ([NH2]) | 95.6 |
| N-H | [NH]CC1CC1N + hydrogen atom ([H]) | 99.8 |
| C-H | N[CH]C1CC1N + hydrogen atom ([H]) | 91.1 |
| C-H | NC[C]1CC1N + hydrogen atom ([H]) | 106.2 |
| C-H | NCC1[CH]C1N + hydrogen atom ([H]) | 109.3 |
| C-H | NCC1C[C]1N + hydrogen atom ([H]) | 99.0 |
| N-H | [NH]C1CC1CN + hydrogen atom ([H]) | 95.8 |

COCN(C)C=COC(F)(F)F

| bond | radicals formed | bond dissociation enthalpy (kcal/mol) |
| --- | --- | --- |
| C-O | methyl radical ([CH3]) + CN(C=COC(F)(F)F)C[O] | 84.8 |
| C-O | methoxy radical (C[O]) + [CH2]N(C)C=COC(F)(F)F | 82.4 |
| C-N | [CH2]OC + C[N]C=COC(F)(F)F | 68.6 |
| C-N | COC[N]C=COC(F)(F)F + methyl radical ([CH3]) | 68.5 |
| C-N | C[N]COC + [CH]=COC(F)(F)F | 98.7 |
| C-O | [CH]=CN(C)COC + [O]C(F)(F)F | 108.4 |
| C-O | COCN(C)C=C[O] + F[C](F)F | 67.1 |
| C-F | COCN(C)C=CO[C](F)F + fluorine atom ([F]) | 128.4 |
| C-H | [CH2]OCN(C)C=COC(F)(F)F + hydrogen atom ([H]) | 98.0 |
| C-H | CO[CH]N(C)C=COC(F)(F)F + hydrogen atom ([H]) | 94.0 |
| C-H | [CH2]N(C=COC(F)(F)F)COC + hydrogen atom ([H]) | 93.1 |
| C-H | COCN(C)[C]=COC(F)(F)F + hydrogen atom ([H]) | 105.5 |
| C-H | COCN(C)C=[C]OC(F)(F)F + hydrogen atom ([H]) | 112.8 |

CP(C)c1c[nH]c(=O)nc1N

| bond | radicals formed | bond dissociation enthalpy (kcal/mol) |
| --- | --- | --- |
| C-P | methyl radical ([CH3]) + C[P]c1c[nH]c(=O)nc1N | 69.6 |
| C-P | C[P]C + Nc1[c]c[nH]c(=O)n1 | 90.8 |
| C-N | CP(C)c1[c]nc(=O)[nH]c1 + amino radical ([NH2]) | 106.0 |
| C-H | [CH2]P(C)c1c[nH]c(=O)nc1N + hydrogen atom ([H]) | 96.5 |
| C-H | CP(C)c1[c][nH]c(=O)nc1N + hydrogen atom ([H]) | 110.3 |
| N-H | CP(C)C1=C[N]C(=O)N=C1N + hydrogen atom ([H]) | 100.0 |
| N-H | CP(C)c1c[nH]c(=O)nc1[NH] + hydrogen atom ([H]) | 106.6 |

NCNNc1cnno1

| bond | radicals formed | bond dissociation enthalpy (kcal/mol) |
| --- | --- | --- |
| C-N | amino radical ([NH2]) + [CH2]NNc1cnno1 | 85.3 |
| C-N | [CH2]N + [NH]Nc1cnno1 | 66.2 |
| N-N | [NH]CN + [NH]c1cnno1 | 53.2 |
| N-H | [NH]CNNc1cnno1 + hydrogen atom ([H]) | 100.9 |
| C-H | N[CH]NNc1cnno1 + hydrogen atom ([H]) | 94.5 |
| N-H | NC[N]Nc1cnno1 + hydrogen atom ([H]) | 81.2 |
| N-H | NCN[N]c1cnno1 + hydrogen atom ([H]) | 74.1 |
| C-H | NCNNc1[c]nno1 + hydrogen atom ([H]) | 122.6 |